Computed proton affinities (isolated molecules, 298.15 K, from a machine-learned potential, ±0.5 kcal/mol)

**C=CCOC(=O)CCC(=O)O**

{"ion_formed": "C=CCOC(=[OH+])CCC(=O)O", "atom": "O", "proton_affinity_kcal_per_mol": 212.6}

**C=CCOC(=O)CCC(C)=O**

{"ion_formed": "C=CCOC(=[OH+])CCC(C)=O", "atom": "O", "proton_affinity_kcal_per_mol": 215.3}

**C=CCOC(=O)CCCO**

{"ion_formed": "C=CCOC(=[OH+])CCCO", "atom": "O", "proton_affinity_kcal_per_mol": 216.8}